**Deprotonation enthalpies, calculated (gas phase, 298.15 K, machine-learned potential, ±0.5 kcal/mol)**

Cc1conc1CO

ion formed	atom	deprotonation enthalpy (kcal/mol)
Cc1conc1C[O-]	O	365.5

Cc1csc(F)c1N

ion formed	atom	deprotonation enthalpy (kcal/mol)
Cc1csc(F)c1[NH-]	N	365.9